Geometry, computed (isolated molecules, Å, at the energy minimum):

O=S(=O)(CCN[C@@H]1CCC[C@H]1/C=N\O)c1n[nH]c(S)n1, C10H17N5O3S2

37
O=S(=O)(CCN[C@@H]1CCC[C@H]1/C=N\O)c1n[nH]c(S)n1 C10H17N5O3S2
O -0.821 1.019 -2.416
S 0.260 1.863 -2.003
O 1.197 2.362 -2.959
C 1.146 1.094 -0.683
C 0.258 0.629 0.480
N -0.687 -0.435 0.202
C -0.095 -1.709 -0.195
C -1.211 -2.639 -0.661
C -1.863 -3.092 0.642
C -0.666 -3.340 1.570
C 0.479 -2.437 1.052
C 1.707 -3.219 0.702
N 2.881 -2.757 0.507
O 2.906 -1.355 0.665
C -0.458 3.257 -1.178
N -1.756 3.475 -1.175
N -1.831 4.626 -0.468
C -0.602 5.021 -0.077
S -0.332 6.456 0.874
N 0.304 4.168 -0.512
H 1.877 1.832 -0.353
H 1.677 0.267 -1.154
H -0.299 1.484 0.868
H 0.934 0.309 1.272
H -1.308 -0.132 -0.539
H 0.676 -1.595 -0.964
H -0.770 -3.493 -1.181
H -1.894 -2.145 -1.352
H -2.486 -2.291 1.035
H -2.485 -3.978 0.521
H -0.362 -4.387 1.515
H -0.901 -3.132 2.612
H 0.764 -1.691 1.793
H 1.650 -4.295 0.579
H 3.837 -1.162 0.538
H -2.722 5.063 -0.311
H 0.996 6.358 0.756

Rotational constants (GHz): 0.518, 0.134, 0.132

O=S(=O)(CCO)c1cccc(/N=C/c2cccc3ccnnc23)c1, C17H15N3O3S

39
O=S(=O)(CCO)c1cccc(/N=C/c2cccc3ccnnc23)c1 C17H15N3O3S
O 4.062 -0.613 -0.231
S 3.732 -1.265 1.000
O 4.607 -2.268 1.551
C 3.507 -0.016 2.243
C 3.275 -0.599 3.632
O 4.430 -1.197 4.167
C 2.131 -1.989 0.832
C 1.840 -3.177 1.489
C 0.574 -3.735 1.327
C -0.371 -3.109 0.529
C -0.079 -1.896 -0.103
N -1.073 -1.308 -0.907
C -1.208 -0.038 -0.832
C -2.175 0.670 -1.680
C -2.932 0.004 -2.615
C -3.854 0.691 -3.433
C -4.020 2.046 -3.317
C -3.260 2.767 -2.365
C -3.357 4.153 -2.163
C -2.559 4.716 -1.202
N -1.684 4.008 -0.441
N -1.575 2.723 -0.609
C -2.335 2.084 -1.543
C 1.192 -1.341 0.035
H 2.676 0.608 1.913
H 4.428 0.568 2.215
H 3.004 0.213 4.303
H 2.433 -1.299 3.605
H 4.752 -1.832 3.516
H 2.601 -3.663 2.082
H 0.333 -4.668 1.815
H -1.350 -3.543 0.383
H -0.630 0.573 -0.141
H -2.805 -1.065 -2.712
H -4.431 0.136 -4.159
H -4.724 2.578 -3.943
H -4.041 4.753 -2.747
H -2.579 5.774 -0.988
H 1.467 -0.445 -0.505

Rotational constants (GHz): 0.431, 0.098, 0.087

O=S(=O)(CCO)c1cccc(/N=C\c2cccc3ccnnc23)c1, C17H15N3O3S

39
O=S(=O)(CCO)c1cccc(/N=C\c2cccc3ccnnc23)c1 C17H15N3O3S
O 2.421 0.955 -2.070
S 1.838 -0.248 -2.608
O 2.219 -0.723 -3.903
C 2.151 -1.542 -1.430
C 1.809 -1.139 -0.001
O 2.672 -0.157 0.521
C 0.085 -0.059 -2.568
C -0.705 -0.858 -3.390
C -2.086 -0.710 -3.326
C -2.659 0.212 -2.457
C -1.856 0.985 -1.619
N -2.442 1.955 -0.783
C -2.225 1.915 0.473
C -1.554 0.824 1.229
C -2.039 -0.461 1.214
C -1.445 -1.472 2.009
C -0.365 -1.195 2.805
C 0.170 0.117 2.830
C 1.293 0.509 3.574
C 1.698 1.814 3.475
N 1.075 2.744 2.704
N 0.036 2.405 2.000
C -0.429 1.125 2.046
C -0.468 0.863 -1.689
H 1.576 -2.409 -1.756
H 3.216 -1.752 -1.536
H 0.761 -0.823 0.052
H 1.913 -2.018 0.635
H 2.733 0.552 -0.133
H -0.241 -1.547 -4.080
H -2.720 -1.303 -3.969
H -3.731 0.344 -2.421
H -2.600 2.747 1.062
H -2.893 -0.702 0.597
H -1.857 -2.470 1.983
H 0.093 -1.965 3.411
H 1.828 -0.198 4.192
H 2.557 2.187 4.011
H 0.168 1.497 -1.086

Rotational constants (GHz): 0.337, 0.208, 0.164

O=S(=O)(CCO)c1ccccc1Cl, C8H9ClO3S

22
O=S(=O)(CCO)c1ccccc1Cl C8H9ClO3S
O -0.552 -1.745 2.169
S -0.932 -0.793 1.174
O -1.928 0.202 1.482
C -1.482 -1.643 -0.281
C -2.034 -0.691 -1.334
O -3.285 -0.154 -0.982
C 0.510 0.101 0.641
C 0.425 1.492 0.633
C 1.520 2.261 0.264
C 2.705 1.638 -0.107
C 2.801 0.253 -0.104
C 1.707 -0.517 0.272
Cl 1.890 -2.233 0.252
H -2.256 -2.322 0.079
H -0.638 -2.226 -0.647
H -1.301 0.097 -1.543
H -2.182 -1.251 -2.255
H -3.183 0.259 -0.117
H -0.507 1.950 0.928
H 1.445 3.338 0.265
H 3.562 2.228 -0.400
H 3.717 -0.243 -0.389

Rotational constants (GHz): 0.887, 0.529, 0.432